Effects of one substituent (computed, isolated molecules, 298.15 K, ±0.03 eV)

Bond dissociation enthalpy:

substituent: molecule, product, bond dissociation enthalpy (eV)
4-cyanophenyl: N#Cc1ccc(-c2ccc(C3CC3)s2)cc1, N#Cc1ccc(-c2[c]cc(C3CC3)s2)cc1 + [H], 4.974
4-methoxyphenyl: COc1ccc(-c2ccc(C3CC3)s2)cc1, COc1ccc(-c2[c]cc(C3CC3)s2)cc1 + [H], 4.975
hydroxymethyl: OCc1ccc(C2CC2)s1, OCc1[c]cc(C2CC2)s1 + [H], 4.993
methoxy: COc1ccc(C2CC2)s1, COc1[c]cc(C2CC2)s1 + [H], 5.028
mercapto: Sc1ccc(C2CC2)s1, Sc1[c]cc(C2CC2)s1 + [H], 5.028
bromo: Brc1ccc(C2CC2)s1, Brc1[c]cc(C2CC2)s1 + [H], 5.055
trifluoromethyl: FC(F)(F)c1ccc(C2CC2)s1, FC(F)(F)c1[c]cc(C2CC2)s1 + [H], 5.060
methylsulfonyl: CS(=O)(=O)c1ccc(C2CC2)s1, CS(=O)(=O)c1[c]cc(C2CC2)s1 + [H], 5.074

Hydrolysis of the C(=O)-N bond with O:

substituent: molecule, product, reaction enthalpy (eV)
ethynyl: C#CCNC(=O)OCCC, C#CCN + CCCOC(=O)O, 0.279
vinyl: C=CCNC(=O)OCCC, C=CCN + CCCOC(=O)O, 0.347
hydroxy: CCCOC(=O)NCO, CCCOC(=O)O + NCO, 0.360
cyclopropyl: CCCOC(=O)NCC1CC1, CCCOC(=O)O + NCC1CC1, 0.378
methyl: CCCOC(=O)NCC, CCCOC(=O)O + CCN, 0.380
amino: CCCOC(=O)NCN, CCCOC(=O)O + NCN, 0.386
benzyl: CCCOC(=O)NCCc1ccccc1, CCCOC(=O)O + NCCc1ccccc1, 0.403
tert-butyl: CCCOC(=O)NCC(C)(C)C, CC(C)(C)CN + CCCOC(=O)O, 0.417

Imine formation with methylamine with CN:

substituent: molecule, product, reaction enthalpy (eV)
phenoxy: O=C1C=CCC(Oc2ccccc2)C1, CN=C1C=CCC(Oc2ccccc2)C1 + O, -0.076
methoxycarbonyl: COC(=O)C1CC=CC(=O)C1, CN=C1C=CCC(C(=O)OC)C1 + O, -0.067
4-methoxyphenyl: COc1ccc(C2CC=CC(=O)C2)cc1, CN=C1C=CCC(c2ccc(OC)cc2)C1 + O, -0.058
methoxy: COC1CC=CC(=O)C1, CN=C1C=CCC(OC)C1 + O, -0.058
4-methylphenyl: Cc1ccc(C2CC=CC(=O)C2)cc1, CN=C1C=CCC(c2ccc(C)cc2)C1 + O, -0.057
fluoromethyl: O=C1C=CCC(CF)C1, CN=C1C=CCC(CF)C1 + O, -0.053
dimethylamino: CN(C)C1CC=CC(=O)C1, CN=C1C=CCC(N(C)C)C1 + O, -0.042
isopropyl: CC(C)C1CC=CC(=O)C1, CN=C1C=CCC(C(C)C)C1 + O, -0.034